Proton affinities (computed, gas phase, 298.15 K, from a machine-learned potential, ±0.5 kcal/mol)

COc1cccc(S)n1

| ion formed | atom | proton affinity (kcal/mol) |
| --- | --- | --- |
| COc1cccc(S)[nH+]1 | N | 220.8 |
| COc1cccc([SH2+])n1 | S | 189.4 |
| C[OH+]c1cccc(S)n1 | O | 185.2 |

O=CCC#CCBr

| ion formed | atom | proton affinity (kcal/mol) |
| --- | --- | --- |
| [OH+]=CCC#CCBr | O | 191.6 |

CC(CC1CC1)C(N)=O

| ion formed | atom | proton affinity (kcal/mol) |
| --- | --- | --- |
| CC(CC1CC1)C(N)=[OH+] | O | 216.6 |

NCC(=O)C=CCO

| ion formed | atom | proton affinity (kcal/mol) |
| --- | --- | --- |
| [NH3+]CC(=O)C=CCO | N | 221.7 |
| NCC(=[OH+])C=CCO | O | 218.5 |